**Calculated enthalpies of homolysis (gas phase, 298.15 K, ±2 kJ/mol)**

BCc1ccc(N)cc1:

{"bond": "C-H", "radicals_formed": "B[CH]c1ccc(N)cc1 + [H]", "enthalpy_of_homolysis_kj_per_mol": 328.2}
{"bond": "N-H", "radicals_formed": "BCc1ccc([NH])cc1 + [H]", "enthalpy_of_homolysis_kj_per_mol": 379.0}
{"bond": "C-B", "radicals_formed": "[BH2] + [CH2]c1ccc(N)cc1", "enthalpy_of_homolysis_kj_per_mol": 383.8}
{"bond": "C-C", "radicals_formed": "B[CH2] + Nc1cc[c]cc1", "enthalpy_of_homolysis_kj_per_mol": 402.7}
{"bond": "B-H", "radicals_formed": "[BH]Cc1ccc(N)cc1 + [H]", "enthalpy_of_homolysis_kj_per_mol": 438.4}
{"bond": "C-N", "radicals_formed": "BCc1cc[c]cc1 + [NH2]", "enthalpy_of_homolysis_kj_per_mol": 438.7}
{"bond": "C-H", "radicals_formed": "BCc1[c]cc(N)cc1 + [H]", "enthalpy_of_homolysis_kj_per_mol": 472.1}
{"bond": "C-H", "radicals_formed": "BCc1c[c]c(N)cc1 + [H]", "enthalpy_of_homolysis_kj_per_mol": 474.0}

CP(C)C(=C=O)CCN:

{"bond": "C-P", "radicals_formed": "[CH3] + C[P]C(=C=O)CCN", "enthalpy_of_homolysis_kj_per_mol": 285.8}
{"bond": "C-C", "radicals_formed": "[CH2]C(=C=O)P(C)C + [CH2]N", "enthalpy_of_homolysis_kj_per_mol": 303.6}
{"bond": "C-P", "radicals_formed": "C[P]C + NCC[C]=C=O", "enthalpy_of_homolysis_kj_per_mol": 328.0}
{"bond": "C-C", "radicals_formed": "CP(C)[C]=C=O + [CH2]CN", "enthalpy_of_homolysis_kj_per_mol": 334.0}
{"bond": "C-N", "radicals_formed": "[CH2]CC(=C=O)P(C)C + [NH2]", "enthalpy_of_homolysis_kj_per_mol": 365.2}
{"bond": "C-H", "radicals_formed": "CP(C)C(=C=O)[CH]CN + [H]", "enthalpy_of_homolysis_kj_per_mol": 366.7}
{"bond": "C-H", "radicals_formed": "CP(C)C(=C=O)C[CH]N + [H]", "enthalpy_of_homolysis_kj_per_mol": 388.4}
{"bond": "C-H", "radicals_formed": "[CH2]P(C)C(=C=O)CCN + [H]", "enthalpy_of_homolysis_kj_per_mol": 408.3}
{"bond": "N-H", "radicals_formed": "CP(C)C(=C=O)CC[NH] + [H]", "enthalpy_of_homolysis_kj_per_mol": 419.8}

CC[SiH2]P(C)C:

{"bond": "P-Si", "radicals_formed": "CC[SiH2] + C[P]C", "enthalpy_of_homolysis_kj_per_mol": 294.9}
{"bond": "C-P", "radicals_formed": "CC[SiH2][P]C + [CH3]", "enthalpy_of_homolysis_kj_per_mol": 301.6}
{"bond": "C-Si", "radicals_formed": "[CH2]C + CP(C)[SiH2]", "enthalpy_of_homolysis_kj_per_mol": 343.3}
{"bond": "C-C", "radicals_formed": "[CH3] + [CH2][SiH2]P(C)C", "enthalpy_of_homolysis_kj_per_mol": 359.5}
{"bond": "Si-H", "radicals_formed": "CC[SiH]P(C)C + [H]", "enthalpy_of_homolysis_kj_per_mol": 374.1}
{"bond": "C-H", "radicals_formed": "[CH2]P(C)[SiH2]CC + [H]", "enthalpy_of_homolysis_kj_per_mol": 400.1}
{"bond": "C-H", "radicals_formed": "C[CH][SiH2]P(C)C + [H]", "enthalpy_of_homolysis_kj_per_mol": 401.9}
{"bond": "C-H", "radicals_formed": "[CH2]C[SiH2]P(C)C + [H]", "enthalpy_of_homolysis_kj_per_mol": 413.9}

CC1=CCCS1(=O)=O:

{"bond": "C-H", "radicals_formed": "CC1=C[CH]CS1(=O)=O + [H]", "enthalpy_of_homolysis_kj_per_mol": 357.4}
{"bond": "C-H", "radicals_formed": "[CH2]C1=CCCS1(=O)=O + [H]", "enthalpy_of_homolysis_kj_per_mol": 377.5}
{"bond": "C-H", "radicals_formed": "CC1=CC[CH]S1(=O)=O + [H]", "enthalpy_of_homolysis_kj_per_mol": 414.8}
{"bond": "C-C", "radicals_formed": "[CH3] + O=S1(=O)[C]=CCC1", "enthalpy_of_homolysis_kj_per_mol": 461.8}
{"bond": "C-H", "radicals_formed": "CC1=[C]CCS1(=O)=O + [H]", "enthalpy_of_homolysis_kj_per_mol": 467.5}

C=NCN:

{"bond": "C-N", "radicals_formed": "C=[N] + [CH2]N", "enthalpy_of_homolysis_kj_per_mol": 287.9}
{"bond": "C-N", "radicals_formed": "[CH2]N=C + [NH2]", "enthalpy_of_homolysis_kj_per_mol": 318.7}
{"bond": "C-H", "radicals_formed": "C=N[CH]N + [H]", "enthalpy_of_homolysis_kj_per_mol": 320.8}
{"bond": "C-H", "radicals_formed": "[CH]=NCN + [H]", "enthalpy_of_homolysis_kj_per_mol": 405.2}
{"bond": "N-H", "radicals_formed": "C=NC[NH] + [H]", "enthalpy_of_homolysis_kj_per_mol": 423.7}

N#CC(O)C(=O)OCC(=O)O:

{"bond": "C-H", "radicals_formed": "N#C[C](O)C(=O)OCC(=O)O + [H]", "enthalpy_of_homolysis_kj_per_mol": 330.7}
{"bond": "C-C", "radicals_formed": "N#C[CH]O + O=[C]OCC(=O)O", "enthalpy_of_homolysis_kj_per_mol": 330.7}
{"bond": "C-O", "radicals_formed": "N#C[CH]C(=O)OCC(=O)O + [OH]", "enthalpy_of_homolysis_kj_per_mol": 345.0}
{"bond": "C-O", "radicals_formed": "N#CC(O)C([O])=O + [CH2]C(=O)O", "enthalpy_of_homolysis_kj_per_mol": 367.8}
{"bond": "C-C", "radicals_formed": "[CH2]OC(=O)C(O)C#N + O=[C]O", "enthalpy_of_homolysis_kj_per_mol": 378.4}
{"bond": "C-H", "radicals_formed": "N#CC(O)C(=O)O[CH]C(=O)O + [H]", "enthalpy_of_homolysis_kj_per_mol": 399.6}
{"bond": "C-C", "radicals_formed": "[C]#N + O=C(O)COC(=O)[CH]O", "enthalpy_of_homolysis_kj_per_mol": 410.4}
{"bond": "C-O", "radicals_formed": "N#CC(O)[C]=O + [O]CC(=O)O", "enthalpy_of_homolysis_kj_per_mol": 433.0}
{"bond": "C-O", "radicals_formed": "N#CC(O)C(=O)OC[C]=O + [OH]", "enthalpy_of_homolysis_kj_per_mol": 459.6}
{"bond": "O-H", "radicals_formed": "N#CC([O])C(=O)OCC(=O)O + [H]", "enthalpy_of_homolysis_kj_per_mol": 468.3}
{"bond": "O-H", "radicals_formed": "N#CC(O)C(=O)OCC([O])=O + [H]", "enthalpy_of_homolysis_kj_per_mol": 472.0}

O=C(C=CCc1ccccc1)CO:

{"bond": "C-H", "radicals_formed": "O=C(C=C[CH]c1ccccc1)CO + [H]", "enthalpy_of_homolysis_kj_per_mol": 333.0}
{"bond": "C-H", "radicals_formed": "O=C([CH]O)C=CCc1ccccc1 + [H]", "enthalpy_of_homolysis_kj_per_mol": 334.5}
{"bond": "C-C", "radicals_formed": "O=[C]C=CCc1ccccc1 + [CH2]O", "enthalpy_of_homolysis_kj_per_mol": 345.4}
{"bond": "C-C", "radicals_formed": "[CH2]C=CC(=O)CO + [c]1ccccc1", "enthalpy_of_homolysis_kj_per_mol": 359.9}
{"bond": "C-O", "radicals_formed": "[CH2]C(=O)C=CCc1ccccc1 + [OH]", "enthalpy_of_homolysis_kj_per_mol": 377.9}
{"bond": "C-C", "radicals_formed": "[CH]=CC(=O)CO + [CH2]c1ccccc1", "enthalpy_of_homolysis_kj_per_mol": 378.1}
{"bond": "C-C", "radicals_formed": "O=[C]CO + [CH]=CCc1ccccc1", "enthalpy_of_homolysis_kj_per_mol": 421.4}
{"bond": "C-H", "radicals_formed": "O=C(C=[C]Cc1ccccc1)CO + [H]", "enthalpy_of_homolysis_kj_per_mol": 451.7}
{"bond": "O-H", "radicals_formed": "[O]CC(=O)C=CCc1ccccc1 + [H]", "enthalpy_of_homolysis_kj_per_mol": 454.4}
{"bond": "C-H", "radicals_formed": "O=C([C]=CCc1ccccc1)CO + [H]", "enthalpy_of_homolysis_kj_per_mol": 454.8}
{"bond": "C-H", "radicals_formed": "O=C(C=CCc1c[c]ccc1)CO + [H]", "enthalpy_of_homolysis_kj_per_mol": 471.6}
{"bond": "C-H", "radicals_formed": "O=C(C=CCc1[c]cccc1)CO + [H]", "enthalpy_of_homolysis_kj_per_mol": 471.9}
{"bond": "C-H", "radicals_formed": "O=C(C=CCc1cc[c]cc1)CO + [H]", "enthalpy_of_homolysis_kj_per_mol": 472.9}

C#CN1CCN(S(C)(=O)=O)CC1:

{"bond": "N-S", "radicals_formed": "C#CN1CC[N]CC1 + C[S](=O)=O", "enthalpy_of_homolysis_kj_per_mol": 299.9}
{"bond": "C-S", "radicals_formed": "C#CN1CCN([S](=O)=O)CC1 + [CH3]", "enthalpy_of_homolysis_kj_per_mol": 310.0}
{"bond": "C-H", "radicals_formed": "C#CN1[CH]CN(S(C)(=O)=O)CC1 + [H]", "enthalpy_of_homolysis_kj_per_mol": 398.0}
{"bond": "C-H", "radicals_formed": "C#CN1C[CH]N(S(C)(=O)=O)CC1 + [H]", "enthalpy_of_homolysis_kj_per_mol": 400.5}
{"bond": "C-H", "radicals_formed": "C#CN1CCN(S([CH2])(=O)=O)CC1 + [H]", "enthalpy_of_homolysis_kj_per_mol": 433.5}
{"bond": "C-H", "radicals_formed": "[C]#CN1CCN(S(C)(=O)=O)CC1 + [H]", "enthalpy_of_homolysis_kj_per_mol": 480.0}
{"bond": "C-N", "radicals_formed": "[C]#C + CS(=O)(=O)N1CC[N]CC1", "enthalpy_of_homolysis_kj_per_mol": 482.3}